Bond dissociation enthalpies, computed (isolated molecules, 298.15 K, from a machine-learned potential, ±2 kJ/mol)

C1CC1COCC1CC1:

bond: radicals formed, bond dissociation enthalpy (kJ/mol)
C-C: [CH]1CC1 + [CH2]OCC1CC1, 399.1
C-O: [CH2]C1CC1 + [O]CC1CC1, 344.6
C-H: [CH]1CC1COCC1CC1 + [H], 455.4
C-H: C1C[C]1COCC1CC1 + [H], 448.0
C-H: [CH](OCC1CC1)C1CC1 + [H], 393.6

C=C(C)COCCC:

C-C: C=[C]COCCC + [CH3], 422.5
C-C: C=[C]C + [CH2]OCCC, 398.8
C-O: [CH2]C(=C)C + CCC[O], 303.6
C-O: C=C(C)C[O] + [CH2]CC, 361.9
C-C: [CH2]OCC(=C)C + [CH2]C, 361.6
C-C: [CH2]COCC(=C)C + [CH3], 379.0
C-H: [CH]=C(C)COCCC + [H], 468.8
C-H: [CH2]C(=C)COCCC + [H], 372.9
C-H: C=C(C)[CH]OCCC + [H], 347.1
C-H: C=C(C)CO[CH]CC + [H], 398.7
C-H: C=C(C)COC[CH]C + [H], 418.6
C-H: [CH2]CCOCC(=C)C + [H], 425.6